**Effects of one substituent, calculated (gas phase, 298.15 K, ±0.6 kcal/mol)**

Bond dissociation enthalpy

substituent: molecule | product | bond dissociation enthalpy (kcal/mol)
cyano: COCC(=O)Nc1cccc(C#N)c1 | COCC([NH])=O + N#Cc1c[c]ccc1 | 114.8
methyl: COCC(=O)Nc1cccc(C)c1 | COCC([NH])=O + Cc1c[c]ccc1 | 114.0
nitro: COCC(=O)Nc1cccc([N+](=O)[O-])c1 | COCC([NH])=O + O=[N+]([O-])c1c[c]ccc1 | 115.0
carbamoyl: COCC(=O)Nc1cccc(C(N)=O)c1 | COCC([NH])=O + NC(=O)c1c[c]ccc1 | 115.1
formyl: COCC(=O)Nc1cccc(C=O)c1 | COCC([NH])=O + O=Cc1c[c]ccc1 | 114.7
bromo: COCC(=O)Nc1cccc(Br)c1 | COCC([NH])=O + Brc1c[c]ccc1 | 114.1
isopropyl: COCC(=O)Nc1cccc(C(C)C)c1 | COCC([NH])=O + CC(C)c1c[c]ccc1 | 114.2
cyclopropyl: COCC(=O)Nc1cccc(C2CC2)c1 | COCC([NH])=O + [c]1cccc(C2CC2)c1 | 114.0
chloro: COCC(=O)Nc1cccc(Cl)c1 | COCC([NH])=O + Clc1c[c]ccc1 | 114.1
trifluoromethyl: COCC(=O)Nc1cccc(C(F)(F)F)c1 | COCC([NH])=O + FC(F)(F)c1c[c]ccc1 | 114.7
acetamido: COCC(=O)Nc1cccc(NC(C)=O)c1 | COCC([NH])=O + CC(=O)Nc1c[c]ccc1 | 115.0
methylthio: COCC(=O)Nc1cccc(SC)c1 | COCC([NH])=O + CSc1c[c]ccc1 | 114.7
hydroxymethyl: COCC(=O)Nc1cccc(CO)c1 | COCC([NH])=O + OCc1c[c]ccc1 | 114.2
H: COCC(=O)Nc1ccccc1 | COCC([NH])=O + [c]1ccccc1 | 113.9
tert-butyl: COCC(=O)Nc1cccc(C(C)(C)C)c1 | COCC([NH])=O + CC(C)(C)c1c[c]ccc1 | 114.1
carboxy: COCC(=O)Nc1cccc(C(=O)O)c1 | COCC([NH])=O + O=C(O)c1c[c]ccc1 | 114.7
vinyl: C=Cc1cccc(NC(=O)COC)c1 | C=Cc1c[c]ccc1 + COCC([NH])=O | 114.3
ethynyl: C#Cc1cccc(NC(=O)COC)c1 | C#Cc1c[c]ccc1 + COCC([NH])=O | 114.2
ethyl: CCc1cccc(NC(=O)COC)c1 | CCc1c[c]ccc1 + COCC([NH])=O | 114.1
aminomethyl: COCC(=O)Nc1cccc(CN)c1 | COCC([NH])=O + NCc1c[c]ccc1 | 114.3

Deprotonation enthalpy

substituent: molecule | product | deprotonation enthalpy (kcal/mol)
acetamido: CC(=O)NC(N)C(=O)NCN(C)C | CC(=O)NC(N)C(=O)[N-]CN(C)C | 350.5
mercapto: CN(C)CNC(=O)C(N)S | CN(C)C[N-]C(=O)C(N)S | 349.5
methoxycarbonyl: COC(=O)C(N)C(=O)NCN(C)C | COC(=O)C(N)C(=O)[N-]CN(C)C | 351.3
phenyl: CN(C)CNC(=O)C(N)c1ccccc1 | CN(C)C[N-]C(=O)C(N)c1ccccc1 | 351.9
fluoro: CN(C)CNC(=O)C(N)F | CN(C)C[N-]C(=O)C(N)F | 349.9
vinyl: C=CC(N)C(=O)NCN(C)C | C=CC(N)C(=O)[N-]CN(C)C | 353.8
H: CN(C)CNC(=O)CN | CN(C)C[N-]C(=O)CN | 356.5
chloro: CN(C)CNC(=O)C(N)Cl | CN(C)C[N-]C(=O)C(N)Cl | 347.3
acetoxy: CC(=O)OC(N)C(=O)NCN(C)C | CC(=O)OC(N)C(=O)[N-]CN(C)C | 351.2
benzyl: CN(C)CNC(=O)C(N)Cc1ccccc1 | CN(C)C[N-]C(=O)C(N)Cc1ccccc1 | 353.2
methoxy: COC(N)C(=O)NCN(C)C | COC(N)C(=O)[N-]CN(C)C | 355.4
allyl: C=CCC(N)C(=O)NCN(C)C | C=CCC(N)C(=O)[N-]CN(C)C | 354.9
ethyl: CCC(N)C(=O)NCN(C)C | CCC(N)C(=O)[N-]CN(C)C | 355.2
ethynyl: C#CC(N)C(=O)NCN(C)C | C#CC(N)C(=O)[N-]CN(C)C | 351.2
dimethylamino: CN(C)CNC(=O)C(N)N(C)C | CN(C)C[N-]C(=O)C(N)N(C)C | 355.0
cyclopropyl: CN(C)CNC(=O)C(N)C1CC1 | CN(C)C[N-]C(=O)C(N)C1CC1 | 353.6
amino: CN(C)CNC(=O)C(N)N | CN(C)C[N-]C(=O)C(N)N | 354.9
dihydroxyboryl: CN(C)CNC(=O)C(N)B(O)O | CN(C)C[N-]C(=O)C(N)B(O)O | 346.3
nitro: CN(C)CNC(=O)C(N)[N+](=O)[O-] | CN(C)C[N-]C(=O)C(N)[N+](=O)[O-] | 342.4
isopropyl: CC(C)C(N)C(=O)NCN(C)C | CC(C)C(N)C(=O)[N-]CN(C)C | 354.8

Hydrolysis of the C(=O)-N bond with O

substituent: molecule | product | reaction enthalpy (kcal/mol)
aminomethyl: NCCNC(=O)c1cccc(CN)c1 | NCCN + NCc1cccc(C(=O)O)c1 | 6.6
cyano: N#CCNC(=O)c1cccc(CN)c1 | N#CCN + NCc1cccc(C(=O)O)c1 | 2.9
vinyl: C=CCNC(=O)c1cccc(CN)c1 | C=CCN + NCc1cccc(C(=O)O)c1 | 5.3
methoxycarbonyl: COC(=O)CNC(=O)c1cccc(CN)c1 | COC(=O)CN + NCc1cccc(C(=O)O)c1 | 5.3
methyl: CCNC(=O)c1cccc(CN)c1 | CCN + NCc1cccc(C(=O)O)c1 | 5.9
fluoro: NCc1cccc(C(=O)NCF)c1 | NCF + NCc1cccc(C(=O)O)c1 | 0.3
cyclopropyl: NCc1cccc(C(=O)NCC2CC2)c1 | NCC1CC1 + NCc1cccc(C(=O)O)c1 | 5.6
chloro: NCc1cccc(C(=O)NCCl)c1 | NCCl + NCc1cccc(C(=O)O)c1 | 1.1
phenyl: NCc1cccc(C(=O)NCc2ccccc2)c1 | NCc1cccc(C(=O)O)c1 + NCc1ccccc1 | 6.1
hydroxy: NCc1cccc(C(=O)NCO)c1 | NCO + NCc1cccc(C(=O)O)c1 | 5.5
tert-butyl: CC(C)(C)CNC(=O)c1cccc(CN)c1 | CC(C)(C)CN + NCc1cccc(C(=O)O)c1 | 6.7
H: CNC(=O)c1cccc(CN)c1 | CN + NCc1cccc(C(=O)O)c1 | 5.8
ethyl: CCCNC(=O)c1cccc(CN)c1 | CCCN + NCc1cccc(C(=O)O)c1 | 6.1
trifluoromethyl: NCc1cccc(C(=O)NCC(F)(F)F)c1 | NCC(F)(F)F + NCc1cccc(C(=O)O)c1 | 3.0
nitro: NCc1cccc(C(=O)NC[N+](=O)[O-])c1 | NC[N+](=O)[O-] + NCc1cccc(C(=O)O)c1 | 3.7
amino: NCNC(=O)c1cccc(CN)c1 | NCN + NCc1cccc(C(=O)O)c1 | 5.6
formyl: NCc1cccc(C(=O)NCC=O)c1 | NCC=O + NCc1cccc(C(=O)O)c1 | 5.7
methylsulfonyl: CS(=O)(=O)CNC(=O)c1cccc(CN)c1 | CS(=O)(=O)CN + NCc1cccc(C(=O)O)c1 | 5.3
mercapto: NCc1cccc(C(=O)NCS)c1 | NCS + NCc1cccc(C(=O)O)c1 | 5.0
acetoxy: CC(=O)OCNC(=O)c1cccc(CN)c1 | CC(=O)OCN + NCc1cccc(C(=O)O)c1 | 4.2